**Calculated bonds broken and formed (isolated molecules, 298.15 K, bond dissociation enthalpies in kJ/mol, ±2 kJ/mol)**

O=Cc1ncc(Cl)cn1 + methane (C) → Cc1cnc(C=O)nc1 + hydrogen chloride (Cl)
Broken: C-Cl in O=Cc1ncc(Cl)cn1 404.7, C-H in methane (C) 438.0
Formed: C-C in Cc1cnc(C=O)nc1 444.0, Cl-H in hydrogen chloride (Cl) 431.1
ΔH = 842.7 - 875.1 = -32.4 kJ/mol

O=Cc1ncc(O)cn1 + hydrogen peroxide (OO) → formic acid (O=CO) + Oc1cnc(O)nc1
Broken: C-C in O=Cc1ncc(O)cn1 389.7, O-O in hydrogen peroxide (OO) 209.5
Formed: C-O in formic acid (O=CO) 456.8, C-O in Oc1cnc(O)nc1 490.2
ΔH = 599.2 - 947.0 = -347.8 kJ/mol